Reaction thermochemistry (calculated, isolated molecules, 298.15 K, ±0.9 kcal/mol)

reaction                                                                                                type                                             ΔH (kcal/mol)  ΔG (kcal/mol)
COCN(C)c1sc2ccncc2c1NO + nitric acid, O[N+](=O)[O-] -> COCN(C)c1sc2ccnc([N+](=O)[O-])c2c1NO + water, O  nitration of the aromatic ring with nitric acid  -29.3          -27.2
CC(=O)c1cncc(N(C)C)c1 + methylamine, CN -> CN=C(C)c1cncc(N(C)C)c1 + water, O                            imine formation with methylamine                 0.2            1.5